## Isomers, computed (isolated molecules, 298.15 K, machine-learned potential, ±0.3 kcal/mol)

### C14H14N2OS

isomer,relative enthalpy (kcal/mol)
C=C[C@@H](NC(C)=O)S/C=C/c1ccc(C#N)cc1,0.0
C=C[C@@H](NC(C)=O)S/C=C\c1ccc(C#N)cc1,1.2

### C12H16N4O

isomer,relative enthalpy (kcal/mol)
CN(C)c1cccc2[nH]c(CN/C=N\O)cc12,0.0
CN(C)c1cccc2[nH]c(CN/C=N/O)cc12,2.3

### C18H14N4

isomer,relative enthalpy (kcal/mol)
Cc1cc2c(/C=N/c3nccc4c[nH]cc34)cccc2cn1,0.0
Cc1cc2c(/C=N\c3nccc4c[nH]cc34)cccc2cn1,4.9

### C12H18O

isomer,relative enthalpy (kcal/mol)
C=C[C@@H](C[C@H](C=C)C(C)=O)C(=C)C,0.0
C=C[C@H](C[C@H](C=C)C(=C)C)C(C)=O,1.0

### C13H16BrN5OS

isomer,relative enthalpy (kcal/mol)
C=C[C@@]1(NC(N)=O)C[C@](Br)(C#Cc2ncn[nH]2)CCCS1,0.0
C=C[C@@]1(NC(N)=O)C[C@@](Br)(C#Cc2ncn[nH]2)CCCS1,4.2

### C9H14O

isomer,relative enthalpy (kcal/mol)
CC(C)[C@@H](C)c1ccoc1,0.0
O[C@@H]1CCC=C1C1CCC1,17.2
C#CCCC(=O)C(C)(C)C,23.8
C=C(C)C(=C)/C=C/CCO,24.9
C#CCC(=O)CC(C)(C)C,25.0
C=CC/C(O)=C/C1CCC1,30.7
C=C(C)[C@@H](O)/C=C\C1CC1,35.4
C#CC/C(O)=C/C(C)(C)C,36.1
C=CC(C=C)O/C=C\CC,39.1
C=CO[C@@H](C)/C=C\C1CC1,41.1
C=C/C=C\[C@@H]1C[C@H]1COC,44.5
C#CCC[C@@H](CO)CC=C,45.1

### C12H20N2O2S

isomer,relative enthalpy (kcal/mol)
C#CNC(=O)[C@@]1(N(C)C)CCS[C@@H](C(C)C)O1,0.0
C#CNC(=O)[C@@]1(N(C)C)CCS[C@H](C(C)C)O1,1.7

### C15H20OS

isomer,relative enthalpy (kcal/mol)
C(=C/[C@@H]1CCCC[C@H]2COC[C@H]21)/c1ccsc1,0.0
C(=C/[C@@H]1CCCC[C@@H]2COC[C@H]21)/c1ccsc1,1.0
C(=C/[C@@H]1CCCC[C@H]2COC[C@@H]21)/c1ccsc1,2.1
C(=C/[C@@H]1CCCC[C@@H]2COC[C@@H]21)/c1ccsc1,3.1